**Calculated reaction thermochemistry (gas phase, 298.15 K, ±0.5 kcal/mol)**

reaction: type | heat of reaction (kcal/mol)
CC(=O)C=C[SiH3] + Br = CC(=O)C(Br)C[SiH3]: addition of hydrogen bromide to the C=C bond | -14.0